**Oxidation of the sulfur atom with hydrogen peroxide with OO by substituent, calculated (isolated molecules, 298.15 K, ±0.6 kcal/mol)**

substituent: molecule; product; reaction enthalpy (kcal/mol)
- cyanomethyl: N#CCCSC(=O)CC1CCC1; N#CCCS(=O)C(=O)CC1CCC1 + O; -41.6
- dimethylphosphino: CP(C)CSC(=O)CC1CCC1; CP(C)CS(=O)C(=O)CC1CCC1 + O; -41.5
- H: CSC(=O)CC1CCC1; CS(=O)C(=O)CC1CCC1 + O; -41.4
- isopropyl: CC(C)CSC(=O)CC1CCC1; CC(C)CS(=O)C(=O)CC1CCC1 + O; -41.3
- methylsulfinyl: CS(=O)CSC(=O)CC1CCC1; CS(=O)CS(=O)C(=O)CC1CCC1 + O; -39.5
- 2-hydroxyethyl: O=C(CC1CCC1)SCCCO; O=C(CC1CCC1)S(=O)CCCO + O; -38.8